Vibrations (computed, gas phase, harmonic)

Clc1ccc([SiH2]CC2CCC2)cc1, C11H15ClSi

Vibrational wavenumbers, cm⁻¹: 8, 21, 42, 89, 101, 144, 173, 203, 280, 310, 324, 350, 391, 402, 490, 526, 531, 624, 639, 697, 701, 728, 755, 775, 780, 813, 832, 851, 879, 909, 939, 955, 956, 969, 983, 988, 1022, 1037, 1070, 1110, 1118, 1126, 1143, 1190, 1204, 1206, 1230, 1256, 1263, 1267, 1282, 1284, 1302, 1330, 1384, 1410, 1446, 1481, 1490, 1516, 1521, 1599, 1627, 2232, 2235, 3010, 3035, 3047, 3054, 3061, 3068, 3106, 3113, 3131, 3165, 3169, 3209, 3210
Zero-point energy: 598 kJ/mol
Entropy at 298.15 K (vibrations below 60 cm^-1 counted as 60): 487.1 J/(mol K)
Rotational constants (GHz): 1.160, 0.267, 0.242

C=C(/C=C\C(C)C)C1CC1, C10H16

Vibrational wavenumbers, cm⁻¹: 34, 42, 103, 141, 184, 227, 232, 260, 276, 323, 343, 417, 454, 492, 629, 696, 714, 733, 801, 818, 836, 849, 917, 920, 931, 952, 956, 974, 991, 1008, 1054, 1084, 1115, 1134, 1140, 1151, 1195, 1205, 1223, 1266, 1324, 1339, 1348, 1392, 1398, 1416, 1448, 1470, 1472, 1493, 1496, 1508, 1515, 1516, 1645, 1694, 3026, 3028, 3096, 3098, 3106, 3113, 3115, 3138, 3140, 3144, 3148, 3152, 3155, 3228, 3243, 3246
Zero-point energy: 613 kJ/mol
Entropy at 298.15 K (vibrations below 60 cm^-1 counted as 60): 433.3 J/(mol K)
Rotational constants (GHz): 1.993, 0.849, 0.694